Calculated vibrations (gas phase, harmonic):

CSc1coc(F)n1, C4H4FNOS:

Harmonic vibrations (cm^-1): 57, 125, 158, 220, 303, 373, 458, 517, 648, 720, 727, 744, 750, 968, 982, 996, 1016, 1117, 1182, 1252, 1356, 1419, 1474, 1494, 1586, 1679, 3058, 3155, 3163, 3316
Zero-point energy: 209 kJ/mol
Entropy at 298.15 K (vibrations below 60 cm^-1 counted as 60): 365.0 J/(mol K)
Rotational constants (GHz): 4.441, 1.051, 0.898

CSc1coc(N(C)C)n1, C6H10N2OS:

Harmonic vibrations (cm^-1): 46, 71, 110, 131, 152, 170, 186, 212, 262, 342, 357, 377, 471, 545, 638, 660, 719, 732, 758, 931, 975, 981, 996, 1021, 1090, 1109, 1134, 1179, 1186, 1222, 1272, 1308, 1352, 1432, 1451, 1472, 1474, 1494, 1495, 1505, 1511, 1524, 1588, 1668, 3004, 3012, 3055, 3107, 3108, 3150, 3160, 3165, 3166, 3310
Zero-point energy: 422 kJ/mol
Entropy at 298.15 K (vibrations below 60 cm^-1 counted as 60): 436.7 J/(mol K)
Rotational constants (GHz): 2.700, 0.643, 0.544

CSc1coc(NC(C)=O)n1, C6H8N2O2S:

Harmonic vibrations (cm^-1): 36, 55, 75, 105, 143, 167, 173, 234, 302, 359, 381, 396, 519, 535, 560, 620, 646, 730, 735, 749, 799, 898, 975, 980, 996, 1024, 1052, 1066, 1118, 1180, 1234, 1301, 1318, 1354, 1419, 1461, 1473, 1482, 1494, 1539, 1589, 1666, 1780, 3056, 3068, 3142, 3152, 3160, 3182, 3314, 3615
Zero-point energy: 373 kJ/mol
Entropy at 298.15 K (vibrations below 60 cm^-1 counted as 60): 448.3 J/(mol K)
Rotational constants (GHz): 2.032, 0.518, 0.427

CSc1coc(S)n1, C4H5NOS2:

Harmonic vibrations (cm^-1): 53, 112, 149, 178, 220, 239, 334, 380, 416, 571, 641, 712, 731, 755, 908, 970, 979, 982, 999, 1117, 1173, 1204, 1305, 1354, 1473, 1494, 1549, 1582, 2727, 3056, 3152, 3161, 3312
Zero-point energy: 227 kJ/mol
Entropy at 298.15 K (vibrations below 60 cm^-1 counted as 60): 387.1 J/(mol K)
Rotational constants (GHz): 3.828, 0.768, 0.669